# Computed conformers (isolated molecules, atoms numbered as in the SMILES, hydrogens last, from a machine-learned potential, ±0.4 kJ/mol)

## CSSCC#N

conformer  shape                               relative energy (kJ/mol)
1          C1-S2-S3-C4 -91°; S2-S3-C4-C5 65°   0.0
2          C1-S2-S3-C4 86°; S2-S3-C4-C5 64°    6.6
3          C1-S2-S3-C4 86°; S2-S3-C4-C5 -178°  8.4

## CP(C)/C=C(/O)CC(F)(F)F

conformer  shape                                                                      relative energy (kJ/mol)
1          C1-P2-C4-C5 116°; C4-C5-O6-H19 3°; C4-C5-C7-C8 -97°; C5-C7-C8-F9 180°      0.0
2          C1-P2-C4-C5 -124°; C4-C5-O6-H19 -165°; C4-C5-C7-C8 115°; C5-C7-C8-F9 62°   3.5
3          C1-P2-C4-C5 120°; C4-C5-O6-H19 164°; C4-C5-C7-C8 -113°; C5-C7-C8-F9 -180°  3.5

## C1CC[C@@H]2CCC[C@@H]3CC[C@@H]3[C@@H]2CC1

conformer  shape                    relative energy (kJ/mol)
1          differs in other angles  0.0
2          differs in other angles  1.2
3          differs in other angles  8.6
4          differs in other angles  22.3
5          differs in other angles  25.1

## C1CC[C@@H]2CCC[C@@H]3CC[C@@H]3[C@H]2CC1

conformer  shape                    relative energy (kJ/mol)
1          differs in other angles  0.0
2          differs in other angles  6.9
3          differs in other angles  7.4
4          differs in other angles  8.1
5          differs in other angles  11.5

## C1CC[C@@H]2CCC[C@H]3CC[C@@H]3[C@H]2CC1

conformer  shape                    relative energy (kJ/mol)
1          differs in other angles  0.0
2          differs in other angles  4.1
3          differs in other angles  5.9
4          differs in other angles  7.2

## CC(=O)OCC[C@@H](Cl)P(C)C

conformer  shape                                                                                          relative energy (kJ/mol)
1          C1-C2-O4-C5 178°; C2-O4-C5-C6 179°; O4-C5-C6-C7 59°; C5-C6-C7-Cl8 62°; C6-C7-P9-C10 -73°       0.0
2          C1-C2-O4-C5 178°; C2-O4-C5-C6 79°; O4-C5-C6-C7 56°; C5-C6-C7-Cl8 63°; C6-C7-P9-C10 172°        3.0
3          C1-C2-O4-C5 -180°; C2-O4-C5-C6 -178°; O4-C5-C6-C7 -60°; C5-C6-C7-Cl8 170°; C6-C7-P9-C10 -177°  3.9
4          C1-C2-O4-C5 179°; C2-O4-C5-C6 -83°; O4-C5-C6-C7 -60°; C5-C6-C7-Cl8 166°; C6-C7-P9-C10 -75°     4.5
5          C1-C2-O4-C5 -180°; C2-O4-C5-C6 82°; O4-C5-C6-C7 169°; C5-C6-C7-Cl8 62°; C6-C7-P9-C10 -175°     4.6